Geometry (calculated, gas phase, Å, at the energy minimum)

32
C9H18ClN3O
H 0.435 2.071 -1.029
C 0.274 0.346 -2.267
H 2.859 2.134 -0.765
H 3.060 0.580 -1.549
N -1.440 0.624 0.326
C -1.638 -0.391 -0.698
H -1.720 1.110 -2.195
H 0.451 -1.419 -3.225
Cl 0.363 1.388 -3.823
H -2.700 -0.627 -0.746
H -0.527 -1.379 4.989
H 1.123 -0.702 -0.079
H -1.576 -0.515 -2.854
C 2.439 1.478 -1.526
C -0.909 -1.747 4.038
N 0.904 -0.910 -2.480
H 1.880 -0.805 -2.718
H -2.205 0.663 0.985
H 2.510 1.977 -2.487
N -0.179 -0.555 2.046
H -1.897 -2.164 4.215
C 0.994 1.143 -1.159
H -0.127 1.464 1.634
C -1.039 -0.579 3.093
H -0.245 -2.524 3.666
O -1.866 0.305 3.267
C 1.003 0.357 0.162
H 1.882 0.647 0.739
C -0.210 0.538 1.066
H -1.117 -1.329 -0.472
H 0.443 -1.330 1.904
C -1.225 0.151 -2.061
SMILES: CC(=O)N[C@H]1C[C@@H](C)[C@](N)(Cl)CCN1

30
C12H12BrFN2O2
C -2.144 0.650 -0.966
N 0.145 -0.758 -3.243
C 1.916 -1.034 1.782
H 0.181 -1.611 -2.719
C 0.096 -0.060 -0.278
O 1.926 1.245 3.336
C -0.324 -0.119 1.056
H 0.315 -0.780 -4.232
Br 1.670 -2.939 1.381
H 1.587 -1.397 -1.022
C 0.836 0.845 3.012
H 3.447 -0.705 0.309
C 0.595 -0.434 2.215
O -0.683 1.327 -3.429
H -0.078 1.399 3.280
H 2.620 -1.022 2.606
H -3.868 1.479 -1.616
C -1.660 0.167 1.315
C 2.470 -0.304 0.576
H -3.587 0.773 0.645
H 2.614 0.736 0.881
H 0.076 -1.113 2.897
C -2.569 0.548 0.361
C -0.443 0.351 -2.732
N -3.039 1.021 -1.949
C -0.818 0.297 -1.283
H -2.617 1.465 -2.750
H 1.886 0.282 -1.406
C 1.535 -0.384 -0.619
F -2.086 0.075 2.592
SMILES: NC(=O)c1c(N)cc(F)c2c1CC[C@H](Br)[C@H]2C=O

35
C13H16O4S2
C -1.373 -0.433 -2.009
C -1.129 1.160 1.087
O -2.858 1.736 -0.402
H 1.396 -1.885 -3.178
H -0.662 3.497 3.510
H -1.660 -1.262 -0.059
C 0.735 0.133 -2.902
C -2.089 0.876 -0.023
C 0.860 0.712 2.352
H 1.349 2.081 3.923
C -0.011 0.362 1.326
C -0.457 -1.631 -4.240
H 0.263 0.934 -3.484
C 0.888 -1.112 -3.756
C -0.480 2.620 2.905
C -1.354 2.288 1.879
C 1.701 -1.505 3.787
H -0.953 -0.892 -4.873
O 2.615 -0.962 1.424
S 2.286 -0.289 2.645
O 3.257 0.515 3.326
C 0.639 1.830 3.148
H 1.701 0.485 -2.548
S -1.542 -2.035 -2.847
H 2.554 -2.146 4.003
H 1.514 -0.864 -4.617
H -1.815 0.337 -2.652
H -2.219 2.899 1.665
H 0.225 -0.482 0.694
H -3.151 -0.740 -0.868
H 1.359 -1.008 4.691
C -2.108 -0.490 -0.682
H -0.349 -2.548 -4.815
O -0.036 -0.105 -1.732
H 0.903 -2.076 3.321
SMILES: CS(=O)(=O)c1cccc(C(=O)C[C@H]2OCCCS2)c1